Distorted molecules, calculated positions (Å), relaxed positions (Å), forces (eV/Å, ±0.009) and work on the way back, half of force times distance (eV). Atoms in the order of the SMILES, hydrogens last

C=C[C@H](OC(=O)Cc1ccc(C)cc1)[C@H]1CO1:

atom x y z x0 y0 z0 Fx Fy Fz work
C1 2.900 1.143 -3.570 3.074 1.127 -3.607 1.498 -0.049 0.514 0.121
C2 1.845 0.971 -2.558 2.162 1.065 -2.641 6.513 3.352 -4.125 1.361
C3 2.076 -0.086 -1.540 2.051 -0.088 -1.696 -3.159 -5.575 -13.671 1.111
O4 0.732 -0.594 -1.685 0.676 -0.484 -1.648 -3.421 -2.406 2.134 0.003
C5 0.359 -1.937 -1.342 0.440 -1.791 -1.393 6.661 -1.224 -1.527 0.219
O6 1.306 -2.807 -1.538 1.279 -2.649 -1.416 -5.048 3.041 1.435 0.396
C7 -1.104 -2.093 -1.010 -1.026 -2.003 -1.096 0.396 4.273 -3.947 0.377
C8 -1.621 -1.193 0.033 -1.473 -1.159 0.070 8.123 -9.552 3.854 0.510
C9 -1.040 -1.534 1.312 -1.078 -1.490 1.365 -2.440 1.543 2.094 0.136
C10 -1.467 -0.636 2.352 -1.436 -0.688 2.440 0.630 -1.609 1.777 0.130
C11 -2.372 0.525 2.117 -2.198 0.465 2.256 3.512 -1.972 3.845 0.632
C12 -2.560 1.447 3.389 -2.561 1.344 3.421 -9.956 -9.649 -2.149 0.468
C13 -2.752 0.753 0.830 -2.596 0.789 0.960 1.811 -1.167 5.304 0.465
C14 -2.218 -0.139 -0.010 -2.237 -0.012 -0.120 -7.838 9.491 -9.192 1.183
C15 2.358 0.306 -0.353 2.481 0.317 -0.303 7.808 3.735 7.098 0.678
C16 1.476 0.936 0.528 1.533 0.872 0.661 6.390 1.018 5.489 0.515
O17 2.076 -0.458 0.717 1.998 -0.482 0.767 -1.977 -0.764 1.494 0.124
H18 3.823 0.429 -3.727 3.766 0.312 -3.776 -2.377 0.379 0.859 0.025
H19 3.359 2.029 -4.300 3.153 1.991 -4.251 -2.714 -1.556 2.030 0.359
H20 1.421 1.958 -2.385 1.469 1.882 -2.477 -0.935 -0.607 0.413 -0.018
H21 2.684 -0.903 -2.161 2.653 -0.929 -2.036 -0.410 1.616 2.195 0.123
H22 -1.315 -3.063 -0.777 -1.161 -3.063 -0.897 -0.733 -2.651 -0.144 -0.048
H23 -1.509 -1.588 -1.997 -1.595 -1.740 -1.989 0.104 -1.875 1.304 0.143
H24 -0.544 -2.508 1.504 -0.470 -2.370 1.528 -0.080 1.060 -0.092 0.069
H25 -1.134 -0.943 3.505 -1.116 -0.962 3.438 -0.920 1.156 -3.152 0.086
H26 -2.733 0.722 4.377 -2.774 0.751 4.307 0.104 1.730 -2.621 0.115
H27 -3.481 1.965 3.167 -3.436 1.951 3.196 -0.056 0.679 0.597 0.003
H28 -1.845 1.936 3.624 -1.742 2.021 3.667 9.005 6.544 2.306 0.791
H29 -3.232 1.629 0.860 -3.196 1.674 0.793 -2.177 3.041 -2.091 0.099
H30 -2.610 0.194 -1.095 -2.549 0.262 -1.120 1.072 -1.023 1.596 -0.022
H31 3.464 0.692 -0.236 3.528 0.593 -0.229 -1.859 -0.382 -0.857 -0.044
H32 0.505 0.924 0.378 0.490 0.964 0.389 -4.501 0.288 -0.263 0.038
H33 2.163 1.539 1.388 1.897 1.535 1.435 -3.024 -0.886 -2.509 0.345

Sum of the work: 10.492 eV. Energy above the relaxed shape: 10.334 eV

N#CC[C@H](O)[C@H](O)c1ccncc1:

atom x y z x0 y0 z0 Fx Fy Fz work
N1 -3.139 2.651 1.530 -3.148 2.655 1.510 -4.500 5.184 3.761 -0.007
C2 -2.502 1.925 1.002 -2.518 1.845 0.975 5.655 -6.586 -4.636 0.281
C3 -1.559 0.963 0.202 -1.641 0.912 0.273 -6.031 -3.164 5.646 0.528
C4 -0.324 1.557 0.075 -0.270 1.560 0.059 6.068 0.486 0.462 0.161
O5 -0.424 2.778 -0.511 -0.383 2.801 -0.613 5.211 -3.368 -5.414 0.344
C6 0.628 0.702 -0.822 0.619 0.707 -0.849 -0.417 -0.144 -1.374 0.020
O7 0.096 0.586 -2.219 0.037 0.598 -2.128 -0.015 3.107 1.740 0.098
C8 0.801 -0.696 -0.278 0.834 -0.665 -0.277 1.113 1.102 0.619 0.036
C9 0.282 -1.786 -0.944 0.284 -1.799 -0.860 3.915 -2.285 6.299 0.283
C10 0.582 -3.059 -0.272 0.496 -3.032 -0.251 -1.534 1.563 -0.247 0.084
N11 1.201 -3.188 0.923 1.198 -3.202 0.871 -0.460 -0.999 -1.471 0.046
C12 1.742 -2.109 1.480 1.726 -2.104 1.419 -1.221 1.361 -2.499 0.089
C13 1.590 -0.844 0.913 1.579 -0.830 0.888 -2.399 -3.732 -2.380 0.017
H14 -2.126 0.732 -0.639 -2.080 0.662 -0.692 -0.366 -0.160 -2.026 0.051
H15 -1.580 -0.085 0.820 -1.544 -0.003 0.856 0.360 2.552 -1.289 0.088
H16 0.287 1.680 1.039 0.225 1.689 1.026 -1.188 -0.511 -0.810 0.040
H17 -0.929 3.355 -0.139 -0.974 3.378 -0.120 -4.892 5.100 3.890 0.206
H18 1.616 1.201 -0.855 1.583 1.223 -0.914 -0.539 -0.108 -0.043 0.009
H19 -0.138 1.572 -2.407 -0.163 1.495 -2.413 0.533 -2.546 0.208 0.091
H20 -0.285 -1.695 -1.735 -0.287 -1.724 -1.773 -2.610 0.220 -4.043 0.076
H21 0.047 -3.917 -0.707 0.080 -3.931 -0.689 0.784 0.012 0.474 0.017
H22 2.323 -2.199 2.332 2.300 -2.253 2.324 0.860 -0.516 1.631 -0.002
H23 2.089 -0.120 1.374 2.047 0.015 1.376 1.668 3.432 1.498 0.198

Sum of the work: 2.754 eV. Energy above the relaxed shape: 2.674 eV

C#C[C@H](O)/C=C/C(=O)c1ccc([N+](=O)[O-])cc1:

atom x y z x0 y0 z0 Fx Fy Fz work
C1 -3.388 0.471 4.523 -3.395 0.456 4.496 0.309 -2.024 -3.437 0.060
C2 -3.291 -0.143 3.470 -3.264 -0.119 3.445 0.149 0.721 0.665 0.002
C3 -3.108 -0.851 2.169 -3.104 -0.848 2.179 0.003 -0.327 -0.076 -0.001
O4 -2.322 -2.047 2.327 -2.300 -2.003 2.333 0.368 1.461 -1.555 0.032
C5 -2.486 0.047 1.094 -2.497 0.039 1.136 -0.975 -1.122 2.101 0.054
C6 -1.362 -0.223 0.491 -1.363 -0.242 0.494 1.109 0.082 -1.292 -0.003
C7 -0.853 0.704 -0.580 -0.855 0.688 -0.545 -1.295 -0.822 1.569 0.035
O8 -1.580 1.593 -0.963 -1.531 1.606 -0.970 0.247 0.564 -0.659 0.012
C9 0.495 0.460 -1.076 0.528 0.472 -1.081 1.746 -0.132 -0.305 0.029
C10 0.874 1.087 -2.253 0.868 1.105 -2.278 -0.627 0.680 -0.907 0.019
C11 2.135 0.970 -2.816 2.138 0.960 -2.815 -0.505 -0.288 0.814 0.001
C12 3.043 0.215 -2.129 3.058 0.183 -2.126 0.628 -0.604 0.269 0.015
N13 4.399 0.060 -2.702 4.411 0.029 -2.684 0.673 -1.998 3.030 0.062
O14 4.682 0.582 -3.720 4.655 0.599 -3.736 0.040 1.512 -2.526 0.033
O15 5.205 -0.634 -2.051 5.204 -0.661 -2.060 -0.845 0.408 -0.204 -0.004
C16 2.739 -0.438 -0.934 2.756 -0.450 -0.932 0.997 -0.561 0.546 0.012
C17 1.468 -0.319 -0.396 1.476 -0.305 -0.414 -0.297 0.949 -1.496 0.019
H18 -3.520 0.963 5.400 -3.505 0.969 5.418 -0.244 1.070 1.916 0.019
H19 -4.101 -1.163 1.797 -4.105 -1.130 1.829 0.206 0.289 0.165 0.007
H20 -2.590 -2.461 3.115 -2.604 -2.472 3.112 -0.508 -0.718 1.427 0.005
H21 -3.007 0.936 0.898 -3.035 0.952 0.905 -0.664 1.080 -0.310 0.017
H22 -0.853 -1.134 0.679 -0.826 -1.149 0.720 0.389 -0.565 0.257 0.015
H23 0.138 1.694 -2.780 0.124 1.710 -2.773 0.078 -0.171 0.269 -0.001
H24 2.404 1.430 -3.726 2.424 1.432 -3.741 0.160 0.450 -0.774 0.008
H25 3.532 -1.035 -0.420 3.510 -1.035 -0.432 -0.869 0.667 -0.614 0.013
H26 1.243 -0.792 0.509 1.233 -0.786 0.522 -0.268 -0.599 1.125 0.007

Sum of the work: 0.467 eV. Energy above the relaxed shape: 0.464 eV